# Torsional profiles, calculated (gas phase, the rest relaxed at each angle, atoms numbered as in the SMILES, hydrogens last, ±0.1 kcal/mol)

## O/C=C/CBr

C2-C3-C4-Br5 angle (degrees): torsional energy (kcal/mol)
0: 2.3
30: 2.8
60: 2.8
90: 0.6
120: 0.1
150: 2.1
180: 4.4
210: 2.1
240: 0.1
270: 0.6
300: 2.8
330: 2.8

## C=C(C)n1cccc1

C1-C2-N4-C5 angle (degrees): torsional energy (kcal/mol)
0: 0.1
30: 0.2
60: 1.7
90: 3.2
120: 1.6
150: 0.1
180: 0.1
210: 0.1
240: 1.6
270: 3.2
300: 1.7
330: 0.2

## C=CC(C)(C)CC

C1-C2-C3-C4 angle (degrees): torsional energy (kcal/mol)
0: 0.0
30: 1.1
60: 2.6
90: 2.1
120: 0.9
150: 1.4
180: 2.2
210: 1.4
240: 0.9
270: 2.1
300: 2.6
330: 1.1